**Geometry, computed (isolated molecules, Å, at the energy minimum)**

46
C18H23N3O2
H 1.694 -2.240 4.998
H 2.063 -0.578 2.012
H -2.348 -2.619 3.645
N -0.570 1.966 -0.150
C 0.800 0.969 -3.716
O 1.076 -0.694 3.778
H 1.365 0.499 0.076
C 2.332 2.746 -4.269
C 0.784 -1.684 4.746
H 2.099 -1.214 -1.548
C -0.585 0.752 -0.691
H 4.088 2.870 -3.039
C 1.234 -0.594 -1.784
H -0.832 -2.970 1.691
N -3.632 0.416 -2.399
C 2.813 1.253 -2.442
H 0.482 -1.120 5.627
C 1.628 0.553 -2.673
C 0.639 -0.115 -0.466
C 3.165 2.341 -3.232
O 0.304 -1.275 0.274
C -0.323 -2.659 4.349
H 0.498 2.363 -5.317
C -1.668 2.707 -0.374
N -1.570 0.206 -1.410
H 0.489 -1.222 -2.272
H -0.123 0.436 -3.900
H 0.093 -3.499 3.788
H -1.665 -1.025 3.901
H -3.575 -0.579 -2.529
H -1.671 3.699 0.059
H -0.723 -3.080 5.274
C -2.648 0.957 -1.619
C -1.441 -2.025 3.523
H 1.603 -2.223 2.461
C 1.273 -1.179 2.465
C -2.743 2.259 -1.104
H -2.003 -1.688 1.461
H 3.466 0.939 -1.637
H -3.611 2.877 -1.276
H 2.605 3.591 -4.886
H -4.554 0.804 -2.333
C -1.117 -1.971 2.031
C -0.000 -1.020 1.644
C 1.149 2.057 -4.510
H -0.338 0.014 1.772
SMILES: Nc1ccnc([C@H](Cc2ccccc2)O[C@H]2CCCCOC2)n1